Computed electron affinities of radicals (gas phase, 298.15 K, ±0.5 kcal/mol):

radical,anion,electron affinity (kcal/mol)
CCOc1cccc([NH])c1,CCOc1cccc([NH-])c1,37.8
CCc1cccc(O[CH]C#N)c1,CCc1cccc(O[CH-]C#N)c1,38.4
CCOc1cccc([O])c1,CCOc1cccc([O-])c1,51.7
CCOc1cccc([S])c1,CCOc1cccc([S-])c1,54.4